Geometry, computed (isolated molecules, Å, at the energy minimum)

CP(C)c1ncc(N)c(C(=O)O/C=N/O)n1, C8H11N4O3P:

Rotational constants (GHz): 0.642, 0.285, 0.201

27
CP(C)c1ncc(N)c(C(=O)O/C=N/O)n1 C8H11N4O3P
C -0.2360 -3.7617 1.5721
C -0.2188 2.0132 -0.6658
H -2.7556 2.5461 -0.7106
H -1.2692 -4.0618 1.4133
N -3.1189 1.6705 -0.3752
H -3.8163 -0.8476 -0.0088
N -0.0692 -0.3670 -0.2721
H 2.6809 -3.0747 0.8452
O -0.8250 3.0436 -0.8562
H 1.8083 -1.6750 1.5160
H 4.5655 4.0868 -1.0874
C -2.7451 -0.6898 -0.0869
H 1.2374 3.9829 -1.1214
H 2.3912 -1.6428 -0.1536
N 3.0717 3.0054 -0.8714
C -0.8633 0.7080 -0.4048
H 0.3488 -4.6473 1.8183
C 1.8086 3.0895 -0.9129
H -4.0895 1.4698 -0.5273
C -2.2569 0.6180 -0.3102
O 3.6243 4.2632 -1.1440
P 0.4205 -3.0376 0.0178
C 1.9717 -2.2777 0.6231
H -0.1881 -3.0573 2.4028
C -0.6336 -1.5415 -0.0579
O 1.1295 1.9297 -0.6706
N -1.9726 -1.7449 0.0287

CP(C)c1ncc(N)c(C(=O)O/C=N\O)n1, C8H11N4O3P:

Rotational constants (GHz): 0.591, 0.343, 0.222

27
CP(C)c1ncc(N)c(C(=O)O/C=N\O)n1 C8H11N4O3P
C -1.2536 -1.4425 1.2618
C 0.1218 1.4482 -0.4457
H 0.8399 -0.5284 -2.6149
C 1.6156 0.2170 -2.4551
H -0.1949 -4.7104 -2.1048
H 2.2014 0.3173 -3.3685
H -1.9791 1.5647 3.6538
C -1.2586 -3.5953 0.4197
N -0.9923 -4.4751 -0.4543
H -1.7823 -3.8762 1.3175
N -0.2338 0.2048 -0.1797
H -0.8287 3.0848 2.2056
C -0.6665 2.2461 1.5356
H 2.2595 -0.1203 -1.6433
N -1.6286 0.7602 3.1681
O -0.9015 -2.2862 0.2636
H 1.9631 3.7246 -1.0759
P 0.8404 1.8336 -2.0856
C 2.3018 2.7983 -1.5338
O -1.8472 -1.7952 2.2551
C -0.8360 -0.0498 0.9932
H -2.0718 -0.1259 3.3409
C -1.0817 0.9552 1.9353
N -0.0898 2.5010 0.3841
O -0.3143 -3.9389 -1.5469
H 2.9113 2.2451 -0.8192
H 2.9059 3.0434 -2.4066

CP(C)c1ncc(N[C@H]2CCCCN2)cn1, C11H19N4P:

Rotational constants (GHz): 1.441, 0.181, 0.169

35
CP(C)c1ncc(N[C@H]2CCCCN2)cn1 C11H19N4P
C 0.8654 -1.4040 -3.0798
H -1.5355 -0.8622 -4.3941
N -0.7081 1.1764 -0.9471
C -0.7490 -0.1076 -4.4867
C 0.5554 -1.6766 4.7931
C -0.5889 -0.4976 0.8466
H 0.0523 -2.4804 4.2616
C -0.4956 1.7989 1.3786
C 0.6108 -0.7967 -4.4555
C -0.5817 0.8207 0.3866
C -0.8839 0.8895 -3.3397
H 1.4474 0.2680 -2.0639
H -0.9058 0.3953 -5.4409
H -1.3197 -0.5761 -1.8471
H 0.7218 -1.9881 5.8241
H 0.1470 -2.2088 -2.8983
H -1.8856 1.3198 -3.3126
H -0.6142 -1.3293 0.1569
N -0.4379 1.5154 2.6740
H -0.3908 2.1052 -1.1719
H 1.6062 1.0364 4.9033
C -0.5780 0.2152 -2.0082
H -0.4771 2.8501 1.1073
N -0.5455 -0.7959 2.1443
H 0.2154 2.0550 5.3141
C 0.6527 1.0666 5.4307
H 1.8592 -1.8460 -3.0228
P -0.5207 -0.1917 4.7961
H 1.5149 -1.4817 4.3139
H 0.6653 -1.5696 -5.2238
C -0.4670 0.2183 3.0114
H 1.3969 -0.0678 -4.6743
N 0.7273 -0.4434 -1.9869
H -0.1728 1.7119 -3.4801
H 0.8198 0.8808 6.4913

CP(C)c1ncc(Sc2cc(Br)nc([Si](C)(C)C)c2)o1, C13H18BrN2OPSSi:

Rotational constants (GHz): 0.317, 0.109, 0.089

38
CP(C)c1ncc(Sc2cc(Br)nc([Si](C)(C)C)c2)o1 C13H18BrN2OPSSi
C -0.2122 -0.7752 3.4967
C 0.6302 1.1207 -0.9503
P -1.3580 0.5129 4.1334
C -0.8263 2.7884 1.0185
H -1.0098 -1.3587 -3.5970
N -2.6050 1.8152 1.9638
H -0.2750 -2.9610 -3.6967
Br 3.8431 2.4554 -3.9431
H 2.9090 -2.4161 -0.9046
H 2.2353 -3.6248 -2.0019
C -1.5215 1.4922 2.6073
H -1.2192 -1.4559 -0.5025
N 2.1802 0.6404 -2.7206
H 0.7439 -0.3163 3.2505
O -0.3927 2.0529 2.0998
H -0.5629 -3.0897 -0.5211
H -2.8439 3.0796 0.2270
C 2.4087 -2.5565 -1.8633
H 0.5549 -1.5626 -4.3872
H -3.7681 0.3456 4.1941
C 1.2339 0.2345 -1.8376
C 1.0010 2.4650 -0.9652
H -3.1021 -0.8354 3.0543
H -0.6130 -1.2797 2.6183
C -0.2927 -2.0329 -0.4932
Si 0.8121 -1.6036 -1.9378
H 2.3042 3.9079 -1.9202
H -0.0442 -1.5062 4.2868
C 1.9741 2.8810 -1.8658
H 0.2164 -1.8461 0.4540
C -0.0639 -1.9000 -3.5551
C -2.9604 -0.3627 4.0244
C -2.1714 2.6442 0.9443
H 3.0819 -2.2123 -2.6485
C 2.5120 1.9127 -2.7066
H -2.9887 -1.1169 4.8102
S 0.3109 3.6991 0.0938
H -0.1209 0.7650 -0.2590